Reaction energies (computed, isolated molecules, 298.15 K, ±2 kJ/mol)

| reaction | type | heat of reaction (kJ/mol) | ΔG (kJ/mol) |
| --- | --- | --- | --- |
| Brc1cccc2cc[nH]c12 + ClCl = Clc1c[nH]c2c(Br)cccc12 + Cl | chlorination of the aromatic ring | -113 | -112 |
| Brc1cccc2cc[nH]c12 + Cl = Clc1cccc2cc[nH]c12 + Br | exchange of bromine for chlorine | 6 | 6 |
| Brc1cccc2cc[nH]c12 + ClCl = Clc1ccc2cc[nH]c2c1Br + Cl | chlorination of the aromatic ring | -115 | -113 |
| Brc1cccc2cc[nH]c12 + O[N+](=O)[O-] = O=[N+]([O-])c1cc(Br)c2[nH]ccc2c1 + O | nitration of the aromatic ring with nitric acid | -130 | -124 |
| C=COCCF + Cl = FCCOCCCl | addition of hydrogen chloride to the C=C bond | -44 | -2 |
| C=COCCF + C = C=COCC + CF | exchange of groups with methane | 14 | 11 |
| C=COCCF + ClCl = C=COC(Cl)CF + Cl | chlorination of a saturated carbon | -131 | -127 |
| C=COCCF + Cl = CC(Cl)OCCF | addition of hydrogen chloride to the C=C bond | -76 | -32 |